**Reaction enthalpies from bond strengths (calculated, isolated molecules, 298.15 K, bond dissociation enthalpies in kJ/mol, from a machine-learned potential, ±2 kJ/mol)**

CC(=O)C[N+](=O)[O-] + F -> O=C(F)C[N+](=O)[O-] + C
Broken: C-C in CC(=O)C[N+](=O)[O-] 363.7, F-H in F 570.3
Formed: C-F in O=C(F)C[N+](=O)[O-] 494.4, C-H in C 438.0
ΔH = 934.0 - 932.4 = 1.6 kJ/mol

CC(=O)NCC(=O)CF + OO -> OCF + CC(=O)NCC(=O)O
Broken: C-C in CC(=O)NCC(=O)CF 355.9, O-O in OO 209.5
Formed: C-O in OCF 431.5, C-O in CC(=O)NCC(=O)O 463.0
ΔH = 565.4 - 894.5 = -329.1 kJ/mol

CC(=O)OCC(=O)CO + CCl -> COCC(=O)CO + CC(=O)Cl
Broken: O-C in CC(=O)OCC(=O)CO 417.7, C-Cl in CCl 349.7
Formed: O-C in COCC(=O)CO 353.6, C-Cl in CC(=O)Cl 352.4
ΔH = 767.4 - 706.0 = 61.4 kJ/mol

CC(C)(C)CC(=O)CS + O -> CO + CC(C)CC(=O)CS
Broken: C-C in CC(C)(C)CC(=O)CS 361.6, O-H in O 496.4
Formed: C-O in CO 384.1, C-H in CC(C)CC(=O)CS 406.2
ΔH = 858.0 - 790.3 = 67.7 kJ/mol

CC(C)CC(=O)CCN + Br -> CC(C)CBr + NCCC=O
Broken: C-C in CC(C)CC(=O)CCN 354.8, Br-H in Br 364.7
Formed: C-Br in CC(C)CBr 300.2, C-H in NCCC=O 375.1
ΔH = 719.5 - 675.3 = 44.2 kJ/mol

CC(C)CC(=O)CN + OO -> O + CC(C)C(O)C(=O)CN
Broken: H-C in CC(C)CC(=O)CN 386.3, O-O in OO 209.5
Formed: H-O in O 496.4, C-O in CC(C)C(O)C(=O)CN 371.4
ΔH = 595.8 - 867.8 = -272.0 kJ/mol